# Calculated electron affinities of radicals (gas phase, 298.15 K, from a machine-learned potential, ±0.5 kcal/mol)

radical,anion,electron affinity (kcal/mol)
CC=CC=CC=C[N]C(C)=O,CC=CC=CC=C[N-]C(C)=O,53.3
[CH2]C(=O)NC=CC=CC=CC,[CH2-]C(=O)NC=CC=CC=CC,50.6